**Calculated bond strengths (isolated molecules, 298.15 K, ±0.5 kcal/mol)**

C=Cc1cccc(C2CCC2)c1:

bond: radicals formed | bond dissociation enthalpy (kcal/mol)
- C-C: vinyl radical ([CH]=C) + [c]1cccc(C2CCC2)c1 | 115.7
- C-H: C=Cc1c[c]cc(C2CCC2)c1 + hydrogen atom ([H]) | 112.4
- C-H: C=Cc1cc[c]c(C2CCC2)c1 + hydrogen atom ([H]) | 112.4
- C-H: C=Cc1[c]ccc(C2CCC2)c1 + hydrogen atom ([H]) | 112.4
- C-H: C=Cc1[c]c(C2CCC2)ccc1 + hydrogen atom ([H]) | 112.3
- C-H: [CH]=Cc1cccc(C2CCC2)c1 + hydrogen atom ([H]) | 111.9
- C-C: C=Cc1c[c]ccc1 + [CH]1CCC1 | 103.8
- C-H: C=[C]c1cccc(C2CCC2)c1 + hydrogen atom ([H]) | 103.2
- C-H: C=Cc1cccc(C2[CH]CC2)c1 + hydrogen atom ([H]) | 100.2
- C-H: C=Cc1cccc(C2C[CH]C2)c1 + hydrogen atom ([H]) | 100.1
- C-H: C=Cc1cccc([C]2CCC2)c1 + hydrogen atom ([H]) | 86.0

CC(=O)CSC[Si](C)(C)C:

- C-H: [CH2][Si](C)(C)CSCC(C)=O + hydrogen atom ([H]) | 101.4
- C-H: [CH2]C(=O)CSC[Si](C)(C)C + hydrogen atom ([H]) | 96.0
- C-Si: CC(=O)CSC[Si](C)C + methyl radical ([CH3]) | 93.0
- C-H: CC(=O)CS[CH][Si](C)(C)C + hydrogen atom ([H]) | 89.9
- C-Si: [CH2]SCC(C)=O + C[Si](C)C | 85.5
- C-C: methyl radical ([CH3]) + C[Si](C)(C)CSC[C]=O | 85.2
- C-H: CC(=O)[CH]SC[Si](C)(C)C + hydrogen atom ([H]) | 84.9
- C-C: acetyl radical (C[C]=O) + [CH2]SC[Si](C)(C)C | 76.7
- C-S: CC(=O)C[S] + [CH2][Si](C)(C)C | 74.6
- C-S: [CH2]C(C)=O + C[Si](C)(C)C[S] | 65.8

CC(C)(C)c1cccc(NCC=O)c1:

- C-H: CC(C)(C)c1cc[c]c(NCC=O)c1 + hydrogen atom ([H]) | 113.0
- C-H: CC(C)(C)c1[c]ccc(NCC=O)c1 + hydrogen atom ([H]) | 112.4
- C-H: CC(C)(C)c1c[c]cc(NCC=O)c1 + hydrogen atom ([H]) | 112.1
- C-H: CC(C)(C)c1[c]c(NCC=O)ccc1 + hydrogen atom ([H]) | 111.3
- C-H: [CH2]C(C)(C)c1cccc(NCC=O)c1 + hydrogen atom ([H]) | 101.9
- C-N: CC(C)(C)c1c[c]ccc1 + [NH]CC=O | 101.0
- C-C: tert-butyl radical (C[C](C)C) + O=CCNc1c[c]ccc1 | 98.0
- C-H: CC(C)(C)c1cccc(NC[C]=O)c1 + hydrogen atom ([H]) | 90.2
- N-H: CC(C)(C)c1cccc([N]CC=O)c1 + hydrogen atom ([H]) | 89.0
- C-C: methyl radical ([CH3]) + C[C](C)c1cccc(NCC=O)c1 | 75.8
- C-C: [CH2]Nc1cccc(C(C)(C)C)c1 + formyl radical ([CH]=O) | 75.1
- C-H: CC(C)(C)c1cccc(N[CH]C=O)c1 + hydrogen atom ([H]) | 73.8
- C-N: CC(C)(C)c1cccc([NH])c1 + [CH2]C=O | 66.2

CN(C)c1oc(N)cc1C(C)(C)C:

- C-H: CN(C)c1oc(N)[c]c1C(C)(C)C + hydrogen atom ([H]) | 119.6
- C-N: CN(C)c1o[c]cc1C(C)(C)C + amino radical ([NH2]) | 109.1
- C-H: [CH2]C(C)(C)c1cc(N)oc1N(C)C + hydrogen atom ([H]) | 102.4
- C-N: C[N]C + CC(C)(C)c1[c]oc(N)c1 | 102.3
- C-C: CN(C)c1[c]cc(N)o1 + tert-butyl radical (C[C](C)C) | 101.2
- C-H: [CH2]N(C)c1oc(N)cc1C(C)(C)C + hydrogen atom ([H]) | 93.9
- N-H: CN(C)c1oc([NH])cc1C(C)(C)C + hydrogen atom ([H]) | 77.6
- C-C: C[C](C)c1cc(N)oc1N(C)C + methyl radical ([CH3]) | 76.6
- C-N: methyl radical ([CH3]) + C[N]c1oc(N)cc1C(C)(C)C | 54.1

COC(CBr)=NCC=O:

- C-H: [CH2]OC(CBr)=NCC=O + hydrogen atom ([H]) | 99.5
- C-O: methoxy radical (C[O]) + O=CCN=[C]CBr | 98.7
- C-H: COC([CH]Br)=NCC=O + hydrogen atom ([H]) | 96.6
- C-C: CO[C]=NCC=O + [CH2]Br | 92.9
- C-H: COC(CBr)=NC[C]=O + hydrogen atom ([H]) | 89.4
- C-H: COC(CBr)=N[CH]C=O + hydrogen atom ([H]) | 80.1
- C-O: methyl radical ([CH3]) + [O]C(CBr)=NCC=O | 74.1
- C-N: COC(=[N])CBr + [CH2]C=O | 74.1
- C-C: [CH2]N=C(CBr)OC + formyl radical ([CH]=O) | 71.4
- C-Br: [CH2]C(=NCC=O)OC + bromine atom ([Br]) | 62.2